Calculated positions (Å), relaxed positions (Å), forces (eV/Å, ±0.009) and work on the way back, half of force times distance (eV), a distorted molecule. Atoms in the order of the SMILES, hydrogens last

Clc1ccc([C@@H]2CCC=C2c2ccccc2)cc1

atom	x (Å)	y (Å)	z (Å)	x0 (Å)	y0 (Å)	z0 (Å)	Fx (eV/Å)	Fy (eV/Å)	Fz (eV/Å)	work (eV)
Cl1	-1.347	5.071	1.946	-1.361	5.063	1.944	-0.174	0.398	0.231	-0.001
C2	-0.675	3.531	1.647	-0.683	3.500	1.623	0.154	-0.998	-1.041	0.027
C3	-0.571	2.566	2.629	-0.565	2.581	2.655	0.049	0.375	2.088	0.030
C4	0.010	1.307	2.378	-0.026	1.329	2.384	-1.394	1.627	0.970	0.046
C5	0.377	0.980	1.118	0.393	0.981	1.100	1.460	-1.066	-1.620	0.026
C6	1.054	-0.387	0.864	1.023	-0.375	0.856	-1.552	0.645	0.044	0.028
C7	2.567	-0.299	0.901	2.568	-0.316	0.911	1.028	-0.026	0.971	0.006
C8	3.031	-0.187	-0.552	3.012	-0.151	-0.549	-0.475	1.235	-0.286	0.026
C9	1.869	-0.754	-1.319	1.863	-0.755	-1.306	-0.754	-0.190	0.847	0.008
C10	0.755	-0.870	-0.543	0.770	-0.907	-0.541	1.301	-0.517	-0.679	0.019
C11	-0.528	-1.430	-0.978	-0.533	-1.444	-0.956	0.112	0.205	0.484	0.004
C12	-0.665	-2.161	-2.156	-0.676	-2.161	-2.151	-0.862	-0.127	-0.189	0.004
C13	-1.907	-2.668	-2.550	-1.908	-2.664	-2.538	0.094	1.070	1.407	0.011
C14	-3.048	-2.440	-1.733	-3.030	-2.468	-1.736	1.067	-0.959	-1.380	0.025
C15	-2.890	-1.770	-0.553	-2.903	-1.766	-0.544	-0.882	0.304	0.887	0.010
C16	-1.647	-1.271	-0.181	-1.666	-1.262	-0.156	-0.553	0.217	0.414	0.011
C17	0.283	1.917	0.082	0.259	1.925	0.082	-1.109	1.031	0.694	0.017
C18	-0.293	3.191	0.346	-0.274	3.183	0.335	0.886	-0.534	-1.143	0.017
H19	-0.881	2.860	3.673	-0.894	2.842	3.651	0.336	-0.534	-1.266	0.017
H20	0.061	0.612	3.187	0.066	0.608	3.188	0.158	-0.391	0.323	0.001
H21	0.657	-1.082	1.627	0.640	-1.061	1.614	0.216	0.213	-0.316	0.002
H22	2.957	0.500	1.591	2.925	0.478	1.566	-0.445	-0.652	-0.807	0.024
H23	2.920	-1.250	1.309	2.941	-1.267	1.292	0.146	0.022	-0.034	0.002
H24	3.122	0.888	-0.819	3.139	0.902	-0.818	0.172	-0.466	0.024	-0.002
H25	3.986	-0.651	-0.762	3.961	-0.646	-0.753	0.154	-0.184	0.031	-0.002
H26	1.897	-1.007	-2.365	1.917	-0.990	-2.360	0.106	0.039	-0.156	0.001
H27	0.206	-2.315	-2.751	0.191	-2.337	-2.774	0.355	-0.224	-0.459	0.005
H28	-1.971	-3.184	-3.469	-1.993	-3.219	-3.461	-0.214	-0.557	-0.738	0.009
H29	-3.986	-2.879	-2.028	-3.989	-2.863	-2.037	-0.206	0.122	0.013	0.001
H30	-3.773	-1.631	0.094	-3.765	-1.610	0.088	0.697	0.012	-0.318	0.004
H31	-1.592	-0.726	0.746	-1.587	-0.709	0.770	0.163	0.111	0.144	0.003
H32	0.555	1.628	-0.926	0.560	1.669	-0.925	0.019	0.177	0.075	0.004
H33	-0.378	3.901	-0.497	-0.380	3.910	-0.456	-0.050	-0.378	0.785	0.014

Sum of the work: 0.398 eV. Energy above the relaxed shape: 0.401 eV